# Conformers, calculated (gas phase, atoms numbered as in the SMILES, hydrogens last, ±0.1 kcal/mol)

## FC/C=C/C=C/CCl

conformer,shape,energy above the lowest (kcal/mol)
1,F1-C2-C3-C4 -1°; C3-C4-C5-C6 -180°; C5-C6-C7-Cl8 117°,0.00
2,F1-C2-C3-C4 0°; C3-C4-C5-C6 180°; C5-C6-C7-Cl8 0°,0.64
3,F1-C2-C3-C4 121°; C3-C4-C5-C6 -34°; C5-C6-C7-Cl8 116°,2.76
4,F1-C2-C3-C4 2°; C3-C4-C5-C6 35°; C5-C6-C7-Cl8 115°,2.80
5,F1-C2-C3-C4 -122°; C3-C4-C5-C6 35°; C5-C6-C7-Cl8 2°,3.47

16
FC/C=C/C=C/CCl conformer 1, 0.00 kcal/mol
F -1.2421 3.1462 0.8623
C -0.3599 3.1560 -0.2016
C 0.1110 1.7808 -0.5259
C -0.2622 0.6797 0.1343
C 0.2213 -0.6467 -0.2023
C -0.1510 -1.7574 0.4467
C 0.3387 -3.1088 0.0786
Cl 1.2847 -3.8341 1.4263
H 0.4786 3.7998 0.0701
H -0.8743 3.6036 -1.0539
H 0.8042 1.7101 -1.3575
H -0.9542 0.7681 0.9623
H 0.9223 -0.7247 -1.0276
H -0.8386 -1.6944 1.2821
H -0.4751 -3.8033 -0.1096
H 0.9967 -3.0752 -0.7843

16
FC/C=C/C=C/CCl conformer 2, 0.64 kcal/mol
F 3.4393 -0.2075 -0.5684
C 2.6663 -0.9713 -1.4238
C 1.2162 -0.8273 -1.1178
C 0.7228 -0.0585 -0.1418
C -0.6986 0.0562 0.1328
C -1.1880 0.8258 1.1098
C -2.6240 1.0117 1.4697
Cl -3.7559 0.0805 0.4585
H 2.9849 -2.0098 -1.3179
H 2.8849 -0.6478 -2.4429
H 0.5477 -1.4033 -1.7490
H 1.4056 0.5087 0.4787
H -1.3787 -0.5117 -0.4902
H -0.5023 1.3931 1.7319
H -2.9135 2.0560 1.3729
H -2.8067 0.7050 2.4975

16
FC/C=C/C=C/CCl conformer 3, 2.76 kcal/mol
F -2.3345 -3.0826 0.2983
C -0.9643 -2.8369 0.2583
C -0.7144 -1.3909 0.0241
C -0.0294 -0.6260 0.8809
C 0.2890 0.7854 0.6628
C 0.5417 1.3270 -0.5341
C 0.8184 2.7735 -0.7208
Cl 2.4942 3.0248 -1.3214
H -0.5595 -3.4485 -0.5483
H -0.5387 -3.1622 1.2066
H -1.1231 -0.9638 -0.8847
H 0.3088 -1.0644 1.8140
H 0.3377 1.4182 1.5425
H 0.5736 0.7036 -1.4198
H 0.1692 3.2187 -1.4694
H 0.7313 3.3240 0.2108

16
FC/C=C/C=C/CCl conformer 4, 2.80 kcal/mol
F -0.1199 -3.2433 -1.6028
C 0.1372 -2.0298 -2.2125
C 0.2058 -0.9244 -1.2164
C 0.0695 -1.0896 0.1014
C 0.1176 0.0087 1.0691
C -0.3563 1.2395 0.8470
C -0.2628 2.3327 1.8471
Cl 0.7884 3.6585 1.2326
H -0.6589 -1.8477 -2.9368
H 1.0794 -2.1256 -2.7546
H 0.3945 0.0613 -1.6280
H -0.0631 -2.0915 0.4892
H 0.5568 -0.2123 2.0364
H -0.8394 1.4782 -0.0932
H 0.1768 1.9902 2.7787
H -1.2256 2.7950 2.0432

## FC/C=C\C=C/CCl

conformer,shape,energy above the lowest (kcal/mol)
1,F1-C2-C3-C4 -130°; C3-C4-C5-C6 -180°; C5-C6-C7-Cl8 113°,0.00
2,F1-C2-C3-C4 -4°; C3-C4-C5-C6 178°; C5-C6-C7-Cl8 109°,0.83
3,F1-C2-C3-C4 -133°; C3-C4-C5-C6 -58°; C5-C6-C7-Cl8 120°,1.10
4,F1-C2-C3-C4 116°; C3-C4-C5-C6 -58°; C5-C6-C7-Cl8 121°,1.31
5,F1-C2-C3-C4 134°; C3-C4-C5-C6 52°; C5-C6-C7-Cl8 127°,1.34

16
FC/C=C\C=C/CCl conformer 1, 0.00 kcal/mol
F -3.5256 0.3904 1.3323
C -2.3130 -0.2864 1.4259
C -1.1984 0.6857 1.2547
C -0.1494 0.5631 0.4261
C 0.0966 -0.5471 -0.4790
C 1.1516 -0.6704 -1.3012
C 2.2644 0.3042 -1.4458
Cl 3.7973 -0.4089 -0.8325
H -2.2818 -0.7449 2.4150
H -2.3164 -1.0691 0.6718
H -1.2642 1.5644 1.8839
H 0.5826 1.3592 0.4446
H -0.6305 -1.3479 -0.4959
H 1.2283 -1.5569 -1.9175
H 2.1091 1.2225 -0.8930
H 2.4493 0.5421 -2.4893

16
FC/C=C\C=C/CCl conformer 2, 0.83 kcal/mol
F 0.1924 -2.3170 1.6403
C 0.6463 -1.2720 2.4234
C 0.5679 0.0601 1.7599
C 0.1983 0.3954 0.5143
C -0.2173 -0.4927 -0.5607
C -0.6152 -0.0899 -1.7793
C -0.7475 1.3179 -2.2365
Cl 0.5398 1.7197 -3.4296
H 0.0474 -1.2649 3.3358
H 1.6796 -1.4940 2.6973
H 0.8697 0.8628 2.4243
H 0.2357 1.4526 0.2858
H -0.1895 -1.5529 -0.3656
H -0.8611 -0.8434 -2.5163
H -0.6599 2.0416 -1.4354
H -1.6867 1.4768 -2.7577

16
FC/C=C\C=C/CCl conformer 3, 1.10 kcal/mol
F -0.3929 2.2831 2.1212
C -0.0941 1.5103 1.0030
C -1.3408 0.8364 0.5447
C -1.4570 -0.4554 0.2171
C -0.3860 -1.4623 0.2304
C 0.7714 -1.4258 -0.4417
C 1.1782 -0.3669 -1.4034
Cl 2.6903 0.4430 -0.8633
H 0.3030 2.1880 0.2455
H 0.6814 0.7986 1.2782
H -2.2200 1.4680 0.5142
H -2.4437 -0.8246 -0.0394
H -0.5899 -2.3508 0.8182
H 1.4639 -2.2510 -0.3319
H 0.4230 0.4031 -1.5183
H 1.4132 -0.7936 -2.3745

16
FC/C=C\C=C/CCl conformer 4, 1.31 kcal/mol
F 1.2523 1.5382 1.5263
C -0.0939 1.1917 1.3981
C -0.5788 1.6046 0.0520
C -0.9992 0.7763 -0.9113
C -1.0711 -0.6931 -0.8717
C -0.0760 -1.5581 -0.6404
C 1.3417 -1.2052 -0.3606
Cl 1.8266 -1.8505 1.2450
H -0.6303 1.7212 2.1849
H -0.1774 0.1198 1.5586
H -0.6025 2.6707 -0.1362
H -1.3869 1.2248 -1.8200
H -2.0377 -1.1116 -1.1311
H -0.2955 -2.6177 -0.6789
H 1.5176 -0.1355 -0.3389
H 2.0111 -1.6754 -1.0758

## FC/C=C\C=C\CCl

conformer,shape,energy above the lowest (kcal/mol)
1,F1-C2-C3-C4 -132°; C3-C4-C5-C6 -178°; C5-C6-C7-Cl8 117°,0.00
2,F1-C2-C3-C4 4°; C3-C4-C5-C6 -180°; C5-C6-C7-Cl8 117°,0.46
3,F1-C2-C3-C4 0°; C3-C4-C5-C6 180°; C5-C6-C7-Cl8 0°,1.66
4,F1-C2-C3-C4 142°; C3-C4-C5-C6 39°; C5-C6-C7-Cl8 116°,1.79
5,F1-C2-C3-C4 143°; C3-C4-C5-C6 37°; C5-C6-C7-Cl8 -117°,1.94

16
FC/C=C\C=C\CCl conformer 1, 0.00 kcal/mol
F -2.0029 -2.9513 -1.2122
C -0.9861 -2.0258 -1.4240
C -0.0132 -2.1006 -0.2996
C 0.4847 -1.0614 0.3870
C 0.1611 0.3401 0.1849
C 0.7407 1.3250 0.8845
C 0.4260 2.7597 0.6720
Cl -0.2875 3.4788 2.1565
H -1.4489 -1.0467 -1.5183
H -0.5122 -2.2878 -2.3707
H 0.3155 -3.1011 -0.0491
H 1.2074 -1.2680 1.1679
H -0.5773 0.6022 -0.5635
H 1.4743 1.0923 1.6476
H 1.3160 3.3465 0.4626
H -0.2976 2.8982 -0.1255

16
FC/C=C\C=C\CCl conformer 2, 0.46 kcal/mol
F -0.9490 1.6611 -1.6548
C -2.1525 1.0155 -1.4348
C -2.0408 -0.1719 -0.5414
C -0.9832 -0.6557 0.1256
C 0.3745 -0.1362 0.1676
C 1.3368 -0.7376 0.8806
C 2.7302 -0.2303 0.9361
Cl 3.1649 0.2494 2.6153
H -2.5422 0.7128 -2.4083
H -2.8409 1.7461 -1.0053
H -2.9836 -0.6974 -0.4359
H -1.1525 -1.5466 0.7201
H 0.6047 0.7605 -0.3886
H 1.1175 -1.6311 1.4543
H 3.4559 -0.9884 0.6552
H 2.8601 0.6498 0.3144

16
FC/C=C\C=C\CCl conformer 3, 1.66 kcal/mol
F 1.0635 -0.6419 -2.1857
C -0.1662 -0.3460 -2.7420
C -1.1812 0.1016 -1.7471
C -1.0800 0.2612 -0.4200
C 0.0760 0.0383 0.4363
C 0.0022 0.2496 1.7550
C 1.0963 0.0711 2.7537
Cl 2.6344 -0.4913 2.0580
H -0.0073 0.4327 -3.4906
H -0.5168 -1.2433 -3.2559
H -2.1387 0.3230 -2.2062
H -1.9732 0.6026 0.0922
H 1.0004 -0.3000 -0.0036
H -0.9334 0.5911 2.1890
H 0.8126 -0.6595 3.5085
H 1.3111 1.0109 3.2585

16
FC/C=C\C=C\CCl conformer 4, 1.79 kcal/mol
F 1.2779 -1.0963 2.9344
C 0.4299 -0.5640 1.9693
C 0.9264 0.7902 1.5961
C 0.9198 1.3305 0.3703
C 0.3810 0.7135 -0.8408
C -0.7455 -0.0066 -0.9031
C -1.2366 -0.6298 -2.1585
Cl -1.2519 -2.4207 -1.9967
H -0.5667 -0.5239 2.4124
H 0.4141 -1.2446 1.1191
H 1.3529 1.3552 2.4154
H 1.3769 2.3047 0.2474
H 0.9383 0.8799 -1.7572
H -1.3598 -0.1452 -0.0214
H -2.2610 -0.3490 -2.3847
H -0.5957 -0.3939 -3.0021

## FC/C=C\C=C/OC(F)(F)F

conformer,shape,energy above the lowest (kcal/mol)
1,F1-C2-C3-C4 130°; C3-C4-C5-C6 179°; C5-C6-O7-C8 178°; C6-O7-C8-F9 -179°,0.00
2,F1-C2-C3-C4 140°; C3-C4-C5-C6 47°; C5-C6-O7-C8 164°; C6-O7-C8-F9 60°,1.63
3,F1-C2-C3-C4 117°; C3-C4-C5-C6 -53°; C5-C6-O7-C8 160°; C6-O7-C8-F9 -63°,3.31
4,F1-C2-C3-C4 30°; C3-C4-C5-C6 44°; C5-C6-O7-C8 -176°; C6-O7-C8-F9 180°,3.78

17
FC/C=C\C=C/OC(F)(F)F conformer 1, 0.00 kcal/mol
F 4.0809 -0.3781 0.8725
C 3.1355 -0.2275 -0.1369
C 1.9802 -1.1254 0.1362
C 0.6850 -0.7772 0.1298
C 0.1616 0.5520 -0.1288
C -1.1388 0.8479 -0.1405
O -2.0756 -0.1453 0.0902
C -3.3628 0.2547 0.0956
F -4.1132 -0.7981 0.3419
F -3.5979 1.1786 1.0275
F -3.7300 0.7800 -1.0740
H 2.8570 0.8231 -0.1691
H 3.6271 -0.4941 -1.0733
H 2.2414 -2.1545 0.3468
H -0.0492 -1.5461 0.3295
H 0.8321 1.3752 -0.3228
H -1.5331 1.8349 -0.3245

17
FC/C=C\C=C/OC(F)(F)F conformer 2, 1.63 kcal/mol
F 0.2543 3.3317 0.3001
C 0.0524 1.9773 0.0549
C 1.2346 1.4458 -0.6784
C 1.8140 0.2563 -0.4825
C 1.3771 -0.7827 0.4512
C 0.1360 -1.2345 0.6178
O -0.9163 -0.7011 -0.1093
C -2.0462 -1.4379 -0.1235
F -2.5437 -1.6188 1.1010
F -1.8507 -2.6464 -0.6476
F -2.9369 -0.7960 -0.8507
H -0.8608 1.8851 -0.5325
H -0.0901 1.4807 1.0133
H 1.6581 2.1217 -1.4104
H 2.7100 0.0281 -1.0464
H 2.1346 -1.2873 1.0358
H -0.1262 -2.0221 1.3072

17
FC/C=C\C=C/OC(F)(F)F conformer 3, 3.31 kcal/mol
F 2.4279 -0.3140 -0.2975
C 1.4108 -1.2633 -0.3366
C 0.8725 -1.4917 1.0337
C -0.3779 -1.2312 1.4314
C -1.4460 -0.6101 0.6371
C -1.3669 0.5422 -0.0235
O -0.2041 1.2897 0.0065
C -0.0632 2.1949 -0.9818
F -0.0100 1.6148 -2.1826
F -1.0766 3.0653 -1.0179
F 1.0530 2.8555 -0.7770
H 0.6464 -0.9091 -1.0226
H 1.8509 -2.1799 -0.7299
H 1.5556 -1.9413 1.7430
H -0.6591 -1.5221 2.4368
H -2.4197 -1.0810 0.6415
H -2.1937 0.9813 -0.5606

17
FC/C=C\C=C/OC(F)(F)F conformer 4, 3.78 kcal/mol
F -1.3240 -0.0924 -1.4527
C -1.2242 1.2107 -0.9966
C -1.4809 1.3163 0.4714
C -1.2420 0.4029 1.4210
C -0.6004 -0.9058 1.2942
C 0.5001 -1.1926 0.6057
O 1.1646 -0.2068 -0.1026
C 2.2177 -0.6229 -0.8315
F 2.7256 0.4295 -1.4433
F 3.1681 -1.1751 -0.0745
F 1.8755 -1.5271 -1.7466
H -0.2263 1.5727 -1.2496
H -1.9616 1.7987 -1.5421
H -1.9442 2.2453 0.7804
H -1.5812 0.6434 2.4217
H -1.0112 -1.7217 1.8728
H 0.9444 -2.1750 0.5724

## FC/C=C\C=C/Oc1ccccc1

conformer,shape,energy above the lowest (kcal/mol)
1,F1-C2-C3-C4 -129°; C3-C4-C5-C6 -175°; C5-C6-O7-C8 -157°; C6-O7-C8-C9 31°,0.00
2,F1-C2-C3-C4 -3°; C3-C4-C5-C6 -178°; C5-C6-O7-C8 -153°; C6-O7-C8-C9 -154°,0.87
3,F1-C2-C3-C4 142°; C3-C4-C5-C6 44°; C5-C6-O7-C8 -153°; C6-O7-C8-C9 28°,1.22
4,F1-C2-C3-C4 140°; C3-C4-C5-C6 45°; C5-C6-O7-C8 155°; C6-O7-C8-C9 -31°,1.51

## FC/C=C/C=C\c1ccc(C(F)(F)F)cc1

conformer,shape,energy above the lowest (kcal/mol)
1,F1-C2-C3-C4 2°; C3-C4-C5-C6 177°; C5-C6-C7-C8 -40°; C9-C10-C11-F12 136°,0.00
2,F1-C2-C3-C4 -1°; C3-C4-C5-C6 -43°; C5-C6-C7-C8 -46°; C9-C10-C11-F12 -156°,3.46
3,F1-C2-C3-C4 124°; C3-C4-C5-C6 -42°; C5-C6-C7-C8 136°; C9-C10-C11-F12 134°,3.77